Reaction energies (calculated, isolated molecules, 298.15 K, from a machine-learned potential, ±0.7 kcal/mol)

{"reaction": "CN(C)C=C=CCO + C=CC=C = CN(C)C1CC=CCC1=CCO", "heat_of_reaction_kcal_per_mol": -47.0}
{"reaction": "CN(C)C=C=Cc1ccc([N+](=O)[O-])cc1 + BrBr = CN(C)C=C(Br)C(Br)c1ccc([N+](=O)[O-])cc1", "heat_of_reaction_kcal_per_mol": -31.6}
{"reaction": "COC(=O)C=C=CB(O)O + C=CC=C = COC(=O)C1CC=CCC1=CB(O)O", "heat_of_reaction_kcal_per_mol": -46.2}
{"reaction": "COC(=O)C=C=CBr + C = CC=C=CBr + COC=O", "heat_of_reaction_kcal_per_mol": 7.2}
{"reaction": "COC(=O)C=C=CC#N + O = COC(=O)C=CC(O)C#N", "heat_of_reaction_kcal_per_mol": -19.0}
{"reaction": "COC(=O)C=C=CC(=O)O + BrBr = COC(=O)C=C(Br)C(Br)C(=O)O", "heat_of_reaction_kcal_per_mol": -29.6}
{"reaction": "COC=C=COC(F)(F)F + [H][H] = COC=CCOC(F)(F)F", "heat_of_reaction_kcal_per_mol": -44.9}
{"reaction": "COC=C=Cc1ccccc1 + [H][H] = COCC=Cc1ccccc1", "heat_of_reaction_kcal_per_mol": -37.4}